# Geometry and vibrations of COc1c[nH]c(B(O)O)c1NC(C)=O, C7H11BN2O4 (computed, gas phase, Å, at the energy minimum)

25
COc1c[nH]c(B(O)O)c1NC(C)=O C7H11BN2O4
C -0.3298 1.6458 -3.2937
O -0.1905 1.5124 -1.8921
C -0.1101 0.2227 -1.4676
C -0.1544 -0.9589 -2.1716
N -0.0124 -1.9540 -1.2510
C 0.1319 -1.4695 0.0301
B 0.3745 -2.5428 1.1341
O 0.5980 -3.8038 0.6286
O 0.3786 -2.3535 2.4634
C 0.0621 -0.0850 -0.0973
N 0.1925 0.9861 0.8055
C -0.1454 1.0591 2.1105
C -0.0358 2.4283 2.7291
O -0.5111 0.1010 2.7822
H 0.5327 1.2180 -3.8087
H -1.2397 1.1501 -3.6375
H -0.3922 2.7083 -3.5028
H -0.2787 -1.1596 -3.2192
H 0.0240 -2.9376 -1.4459
H 0.7014 -4.4382 1.3400
H 0.0656 -1.4563 2.6923
H 0.3893 1.8611 0.3485
H 0.2713 3.1980 2.0253
H -1.0031 2.6886 3.1521
H 0.6812 2.3797 3.5454

Vibrational wavenumbers, cm⁻¹: 40, 58, 65, 83, 108, 120, 139, 204, 218, 219, 302, 304, 332, 340, 358, 446, 516, 541, 548, 574, 580, 625, 645, 661, 670, 695, 720, 736, 822, 883, 964, 992, 1034, 1039, 1062, 1085, 1120, 1155, 1187, 1213, 1223, 1244, 1301, 1343, 1384, 1412, 1439, 1471, 1478, 1480, 1488, 1500, 1500, 1518, 1564, 1606, 1648, 1728, 3018, 3060, 3084, 3145, 3150, 3159, 3282, 3482, 3617, 3675, 3867
Zero-point energy: 516.0 kJ/mol
Entropy at 298.15 K (vibrations below 60 cm^-1 counted as 60): 500.6 J/(mol K)
Rotational constants (GHz): 0.768, 0.608, 0.345